# Conformers, calculated (gas phase, atoms numbered as in the SMILES, hydrogens last, machine-learned potential, ±0.1 kcal/mol)

## COc1cccc(F)n1

{"conformer": "1", "shape": "C1-O2-C3-C4 -180°", "delta_e_kcal_per_mol": 0.00}
{"conformer": "2", "shape": "C1-O2-C3-C4 0°", "delta_e_kcal_per_mol": 3.70}

## C#CCCC(=O)O[C@H](C)COC(F)(F)F

{"conformer": "1", "shape": "C2-C3-C4-C5 179°; C3-C4-C5-O6 1°; C4-C5-O7-C8 -179°; C5-O7-C8-C9 -85°; O7-C8-C10-O11 -68°", "delta_e_kcal_per_mol": 0.00}
{"conformer": "2", "shape": "C2-C3-C4-C5 180°; C3-C4-C5-O6 -1°; C4-C5-O7-C8 -179°; C5-O7-C8-C9 -85°; O7-C8-C10-O11 -69°", "delta_e_kcal_per_mol": 0.01}
{"conformer": "3", "shape": "C2-C3-C4-C5 180°; C3-C4-C5-O6 -108°; C4-C5-O7-C8 -177°; C5-O7-C8-C9 -161°; O7-C8-C10-O11 64°", "delta_e_kcal_per_mol": 0.66}
{"conformer": "4", "shape": "C2-C3-C4-C5 179°; C3-C4-C5-O6 -2°; C4-C5-O7-C8 -180°; C5-O7-C8-C9 -86°; O7-C8-C10-O11 -64°", "delta_e_kcal_per_mol": 0.69}
{"conformer": "5", "shape": "C2-C3-C4-C5 57°; C3-C4-C5-O6 -137°; C4-C5-O7-C8 -178°; C5-O7-C8-C9 -86°; O7-C8-C10-O11 68°", "delta_e_kcal_per_mol": 0.76}

## C/N=C(\CC(=O)O)Cc1ccc(F)cc1

{"conformer": "1", "shape": "N2-C3-C4-C5 -106°; C3-C4-C5-O6 -85°; C4-C5-O7-H21 -177°; N2-C3-C8-C9 -115°; C3-C8-C9-C10 -105°", "delta_e_kcal_per_mol": 0.00}
{"conformer": "2", "shape": "N2-C3-C4-C5 -89°; C3-C4-C5-O6 105°; C4-C5-O7-H21 178°; N2-C3-C8-C9 -112°; C3-C8-C9-C10 68°", "delta_e_kcal_per_mol": 0.25}
{"conformer": "3", "shape": "N2-C3-C4-C5 -87°; C3-C4-C5-O6 46°; C4-C5-O7-H21 -180°; N2-C3-C8-C9 124°; C3-C8-C9-C10 -62°", "delta_e_kcal_per_mol": 0.27}
{"conformer": "4", "shape": "N2-C3-C4-C5 -97°; C3-C4-C5-O6 -13°; C4-C5-O7-H21 178°; N2-C3-C8-C9 -113°; C3-C8-C9-C10 65°", "delta_e_kcal_per_mol": 0.52}
{"conformer": "5", "shape": "N2-C3-C4-C5 -107°; C3-C4-C5-O6 -123°; C4-C5-O7-H21 -178°; N2-C3-C8-C9 98°; C3-C8-C9-C10 -66°", "delta_e_kcal_per_mol": 0.94}

## NC[C@H]1CCN[C@H]2CO[C@H](N)C[C@H]12

{"conformer": "1", "shape": "H14-N1-C2-C3 -173°; N1-C2-C3-C4 -69°; O9-C10-N11-H28 56°; C2 on C3 equatorial; C8 on C7 equatorial; C12 on C13 equatorial; N6 on C7 equatorial; N11 on C10 equatorial; C3 on C13 equatorial", "delta_e_kcal_per_mol": 0.00}
{"conformer": "2", "shape": "H14-N1-C2-C3 -173°; N1-C2-C3-C4 147°; O9-C10-N11-H28 57°; C2 on C3 equatorial; C8 on C7 equatorial; C12 on C13 equatorial; N6 on C7 equatorial; N11 on C10 equatorial; C3 on C13 equatorial", "delta_e_kcal_per_mol": 1.41}
{"conformer": "3", "shape": "H14-N1-C2-C3 70°; N1-C2-C3-C4 148°; O9-C10-N11-H28 -61°; C2 on C3 equatorial; C8 on C7 equatorial; C12 on C13 equatorial; N6 on C7 equatorial; N11 on C10 equatorial; C3 on C13 equatorial", "delta_e_kcal_per_mol": 2.16}
{"conformer": "4", "shape": "H14-N1-C2-C3 58°; N1-C2-C3-C4 -66°; O9-C10-N11-H28 -178°; C2 on C3 equatorial; C8 on C7 equatorial; C12 on C13 equatorial; N6 on C7 equatorial; N11 on C10 equatorial; C3 on C13 equatorial", "delta_e_kcal_per_mol": 3.79}
{"conformer": "5", "shape": "H14-N1-C2-C3 58°; N1-C2-C3-C4 59°; O9-C10-N11-H28 63°; C2 on C3 equatorial; C8 on C7 equatorial; C12 on C13 equatorial; N6 on C7 equatorial; N11 on C10 equatorial; C3 on C13 equatorial", "delta_e_kcal_per_mol": 3.83}

## NC[C@H]1CCN[C@H]2CO[C@@H](N)C[C@@H]12

{"conformer": "1", "shape": "H14-N1-C2-C3 62°; N1-C2-C3-C4 178°; O9-C10-N11-H28 -51°", "delta_e_kcal_per_mol": 0.00}
{"conformer": "2", "shape": "H14-N1-C2-C3 -174°; N1-C2-C3-C4 66°; O9-C10-N11-H28 -52°", "delta_e_kcal_per_mol": 0.60}
{"conformer": "3", "shape": "H14-N1-C2-C3 -56°; N1-C2-C3-C4 178°; O9-C10-N11-H28 68°", "delta_e_kcal_per_mol": 0.69}
{"conformer": "4", "shape": "H14-N1-C2-C3 -58°; N1-C2-C3-C4 178°; O9-C10-N11-H28 -71°", "delta_e_kcal_per_mol": 1.94}
{"conformer": "5", "shape": "H14-N1-C2-C3 68°; N1-C2-C3-C4 66°; O9-C10-N11-H28 169°", "delta_e_kcal_per_mol": 1.98}

## NC[C@H]1CCN[C@@H]2CO[C@H](N)C[C@H]12

{"conformer": "1", "shape": "H14-N1-C2-C3 70°; N1-C2-C3-C4 66°; O9-C10-N11-H28 -62°", "delta_e_kcal_per_mol": 0.00}
{"conformer": "2", "shape": "H14-N1-C2-C3 76°; N1-C2-C3-C4 -59°; O9-C10-N11-H28 -62°", "delta_e_kcal_per_mol": 0.12}
{"conformer": "3", "shape": "H14-N1-C2-C3 176°; N1-C2-C3-C4 179°; O9-C10-N11-H28 -62°", "delta_e_kcal_per_mol": 0.42}
{"conformer": "4", "shape": "H14-N1-C2-C3 -175°; N1-C2-C3-C4 68°; O9-C10-N11-H28 -68°", "delta_e_kcal_per_mol": 1.52}
{"conformer": "5", "shape": "H14-N1-C2-C3 174°; N1-C2-C3-C4 178°; O9-C10-N11-H28 -66°", "delta_e_kcal_per_mol": 2.56}